## Computed bond lengths and angles of NC(=O)c1ccc(S)cc1 (gas phase, atoms numbered as in the SMILES, hydrogens last)

bond: length (Å)
- N1-C2: 1.367
- C2=O3: 1.217
- C2-C4: 1.493
- C4:C5: 1.394
- C5:C6: 1.388
- C6:C7: 1.395
- C7-S8: 1.759
- C7:C9: 1.396
- C9:C10: 1.385
- C10:C4: 1.394
- N1-H11: 1.004
- N1-H12: 1.002
- C5-H13: 1.081
- C6-H14: 1.081
- S8-H15: 1.336
- C9-H16: 1.081
- C10-H17: 1.080

angle: value (degrees)
- N1-C2-O3: 121.9
- N1-C2-C4: 116.3
- O3-C2-C4: 121.8
- C2-C4-C5: 123.5
- C2-C4-C10: 117.5
- C5-C4-C10: 119.0
- C4-C5-C6: 120.6
- C5-C6-C7: 120.1
- C6-C7-S8: 117.7
- C6-C7-C9: 119.5
- S8-C7-C9: 122.8
- C7-C9-C10: 120.0
- C9-C10-C4: 120.7